Bonds broken and formed (computed, isolated molecules, 298.15 K, bond dissociation enthalpies in kcal/mol, ±0.5 kcal/mol)

CC(=O)CC(=O)N(C)CBr + methane, C → CC(=O)CC(=O)N(C)C + bromomethane, CBr: ΔH 7.1 kcal/mol
  broken: N-C in CC(=O)CC(=O)N(C)CBr 93.2, C-H in methane, C 104.7
  formed: N-C in CC(=O)CC(=O)N(C)C 90.2, C-H in bromomethane, CBr 100.6